Conformers of C#C[C@H]1CC[C@@H]2CC[C@H](S(N)(=O)=O)C[C@@H]2[C@H]1CCCc1ncn[nH]1 (computed, isolated molecules, atoms numbered as in the SMILES, hydrogens last, ±0.4 kJ/mol)

conformer: shape | relative energy (kJ/mol)
1: C8-C9-S10-N11 70°; C9-S10-N11-H37 105°; C15-C16-C17-C18 173°; C16-C17-C18-C19 69°; C17-C18-C19-C20 90°; C2 on C3 axial; C7 on C6 axial; C14 on C15 equatorial; C17 on C16 equatorial; C5 on C6 equatorial; S10 on C9 axial; C16 on C15 axial; hydrogen bond N24-H···O13 1.91 Å | 0.00
2: C8-C9-S10-N11 171°; C9-S10-N11-H37 -74°; C15-C16-C17-C18 -64°; C16-C17-C18-C19 -55°; C17-C18-C19-C20 88°; C2 on C3 equatorial; C7 on C6 equatorial; C14 on C15 axial; C17 on C16 axial; C5 on C6 axial; S10 on C9 equatorial; C16 on C15 equatorial | 3.07
3: C8-C9-S10-N11 -64°; C9-S10-N11-H37 -116°; C15-C16-C17-C18 -75°; C16-C17-C18-C19 159°; C17-C18-C19-C20 -65°; C2 on C3 equatorial; C7 on C6 equatorial; C14 on C15 axial; C17 on C16 axial; C5 on C6 axial; S10 on C9 equatorial; C16 on C15 equatorial | 4.60
4: C8-C9-S10-N11 61°; C9-S10-N11-H37 116°; C15-C16-C17-C18 -52°; C16-C17-C18-C19 -55°; C17-C18-C19-C20 176°; C2 on C3 equatorial; C7 on C6 equatorial; C14 on C15 axial; C17 on C16 axial; C5 on C6 axial; S10 on C9 equatorial; C16 on C15 equatorial | 11.64
5: C8-C9-S10-N11 -63°; C9-S10-N11-H37 117°; C15-C16-C17-C18 -176°; C16-C17-C18-C19 174°; C17-C18-C19-C20 63°; C2 on C3 equatorial; C7 on C6 equatorial; C14 on C15 axial; C17 on C16 axial; C5 on C6 axial; S10 on C9 equatorial; C16 on C15 equatorial | 19.09